# Computed isomers of C3H7NO4S2 (isolated molecules, 298.15 K, from a machine-learned potential, ±0.5 kcal/mol)

isomer: enthalpy above the lowest of these (kcal/mol)
- CS(=O)(=O)CSC[N+](=O)[O-]: 77.2
- O=C(O)CS(=O)(=O)NCS: 3.0
- O=C(O)CNS(=O)(=O)CS: 0.0